# Geometry, computed (isolated molecules, Å, at the energy minimum)

39
C14H20N4O
C -1.89 -1.55 2.28
H 1.03 1.72 3.47
C -1.12 -0.63 3.25
H 1.56 -1.18 -0.75
H -1.61 3.96 -1.12
H -2.46 -2.36 2.70
H -2.43 -1.05 1.47
C 0.03 0.72 -2.18
H 2.35 -1.83 -2.18
C 1.22 -0.43 3.05
H -1.27 1.54 3.07
N -0.07 0.29 1.21
H -0.70 3.64 -3.43
C -0.02 -0.77 2.23
H 1.90 0.32 -4.19
C -0.94 0.78 3.77
H 0.05 -2.64 -2.94
N -0.06 1.71 -3.07
H 2.58 -0.13 -1.74
C -0.39 -1.71 -2.58
H -1.40 0.96 4.74
H 1.57 -1.41 -4.40
H 2.09 -0.15 2.47
H 0.32 -0.20 -4.76
H -1.25 -1.47 -3.22
C 0.64 0.79 3.87
C -1.13 3.04 -1.41
H 1.47 -1.27 3.70
O -0.58 -2.01 1.78
H -0.82 -1.30 4.06
N -0.40 -0.11 0.08
N -1.04 2.08 -0.50
C -0.46 0.95 -0.88
C 1.14 -0.46 -4.09
H -0.75 -1.87 -1.56
C -0.63 2.86 -2.69
C 1.86 -0.95 -1.77
C 0.65 -0.59 -2.65
H 0.96 0.71 4.91

Structure: CC(C)(C)c1nccnc1/N=N/[C@@]12CCC[C@H]1CO2

23
C9H11ClO2
H -3.70 2.79 0.20
H -0.14 2.79 0.60
H -1.72 -1.07 -0.35
C 0.43 -0.98 -0.11
C 1.53 -0.14 0.18
H 2.13 1.84 0.64
H -1.08 -3.19 0.16
C 2.91 -0.70 0.18
H -2.11 3.30 -0.41
C -0.35 -3.14 -0.66
H 2.94 -1.71 0.57
C -2.63 2.66 0.31
C -0.86 -0.46 -0.14
H -0.85 -2.81 -1.57
O -2.36 1.30 0.05
C 0.00 1.74 0.40
O 0.72 -2.28 -0.34
Cl 3.59 -0.80 -1.49
C 1.29 1.20 0.42
H 3.58 -0.06 0.74
H -2.33 2.94 1.32
C -1.07 0.90 0.11
H 0.09 -4.12 -0.82

Structure: COc1ccc(CCl)c(OC)c1

36
C11H17N5O2S
N -1.46 1.72 2.92
N -2.31 -1.37 -0.99
H 2.03 -1.72 1.81
H -0.91 1.49 -3.06
H -2.71 -0.99 -0.14
C 1.60 -1.60 0.81
H -2.35 2.18 2.95
O 2.56 -0.95 -0.00
N -0.12 1.10 -2.57
H 1.36 -2.58 0.40
N -0.95 -1.71 -2.66
H 2.20 2.80 1.46
O -2.22 0.24 1.41
H 0.01 2.17 0.50
C -1.27 -0.88 -1.68
C -0.59 0.42 -1.36
H 1.24 2.29 -0.73
C 1.98 1.76 1.21
S 1.44 0.96 2.76
H -0.06 -0.81 2.90
C 0.05 -0.03 2.14
H -0.66 2.10 3.40
H -1.90 -3.57 -3.16
C 0.59 0.28 -0.37
H 2.46 0.38 -1.54
C -1.86 -2.71 -2.51
H -1.34 1.06 -0.88
C 0.34 -0.71 0.80
H 1.51 -1.11 -1.77
H 2.90 1.27 0.89
C 0.92 1.70 0.13
H -0.52 -1.33 0.58
C -1.31 0.67 2.11
N -2.70 -2.56 -1.51
C 1.82 -0.35 -1.05
H 0.26 0.40 -3.20

Structure: NC(=O)[C@@H]1SCC[C@@]2([C@@H](N)c3ncn[nH]3)COC[C@@H]12

36
C11H17N5O2S
H -1.35 -2.47 2.93
H -1.59 -2.05 -0.79
S 1.84 -0.15 2.69
H -0.13 1.23 2.49
H -0.07 -1.40 3.47
N -0.54 -1.90 2.74
O -0.46 -2.66 0.62
C 1.34 -1.23 1.31
C 1.05 1.15 -1.60
H 2.52 -0.08 0.05
H 0.64 2.80 0.74
C -0.90 0.64 -0.04
C 1.39 -1.15 -1.35
H 0.32 1.77 -2.13
H -1.10 -0.00 0.82
N -1.53 1.93 0.26
H -1.52 2.48 -0.60
C 1.15 1.85 0.86
H 2.02 1.65 -1.61
H 0.59 -1.88 -1.41
C 0.02 -1.98 1.52
C -1.55 0.02 -1.24
H 2.10 -2.02 1.32
C 1.49 -0.46 0.00
C -2.52 -0.27 -3.08
C 0.65 0.83 -0.16
O 1.13 -0.10 -2.28
H -2.97 -0.07 -4.03
H 2.22 2.01 0.69
H 1.31 2.10 3.00
N -2.46 -1.49 -2.59
N -1.99 0.70 -2.29
C 0.93 1.37 2.29
H -2.51 1.76 0.43
H 2.33 -1.64 -1.61
N -1.84 -1.28 -1.40

Structure: NC(=O)[C@@H]1SCC[C@@]2([C@@H](N)c3ncn[nH]3)COC[C@H]12